Calculated deprotonation enthalpies (isolated molecules, 298.15 K, from a machine-learned potential, ±0.02 eV)

O=C(O)CC(O)CF:

ion formed	atom	deprotonation enthalpy (eV)
O=C([O-])CC(O)CF	O	14.403
O=C(O)[CH-]C(O)CF	C	15.453

N#CCCPO:

ion formed	atom	deprotonation enthalpy (eV)
N#CCCP[O-]	O	14.742
N#C[CH-]CPO	C	15.446

C#CCC=CC(=O)OC:

ion formed	atom	deprotonation enthalpy (eV)
[C-]#CCC=CC(=O)OC	C	16.206